# Calculated vibrations (gas phase, harmonic)

## C#Cc1cc(NC(=O)c2nncs2)c(OC)c(OC(F)(F)F)c1O, C13H8F3N3O4S

Vibrational wavenumbers, cm⁻¹: 24, 28, 31, 49, 61, 64, 70, 89, 100, 117, 139, 155, 165, 187, 205, 212, 230, 258, 287, 303, 356, 366, 370, 393, 426, 439, 464, 467, 494, 506, 520, 563, 576, 626, 628, 629, 646, 666, 670, 687, 703, 708, 723, 729, 765, 792, 796, 840, 878, 895, 923, 932, 938, 1022, 1039, 1066, 1120, 1171, 1184, 1210, 1219, 1231, 1248, 1255, 1272, 1287, 1305, 1322, 1336, 1410, 1426, 1461, 1480, 1501, 1502, 1516, 1524, 1588, 1649, 1662, 1743, 2172, 3039, 3121, 3168, 3246, 3252, 3463, 3554, 3817
Zero-point energy: 129.3 kcal/mol
Entropy at 298.15 K (vibrations below 60 cm^-1 counted as 60): 658.6 J/(mol K)
Rotational constants (GHz): 0.373, 0.118, 0.094

## c1csc([C@H]2N[C@@H]2C2CC2)c1, C9H11NS

Vibrational wavenumbers, cm⁻¹: 27, 67, 91, 133, 208, 238, 280, 374, 430, 508, 568, 587, 608, 704, 750, 764, 782, 803, 831, 836, 867, 878, 884, 912, 945, 982, 1039, 1055, 1063, 1088, 1095, 1114, 1120, 1135, 1149, 1163, 1207, 1214, 1236, 1275, 1284, 1368, 1392, 1411, 1461, 1469, 1498, 1512, 1576, 3129, 3147, 3149, 3156, 3167, 3197, 3223, 3236, 3248, 3257, 3510
Zero-point energy: 113.5 kcal/mol
Entropy at 298.15 K (vibrations below 60 cm^-1 counted as 60): 417.7 J/(mol K)
Rotational constants (GHz): 3.064, 0.465, 0.430

## CS[C@H]1CCC[C@]1(C)NC(=O)[C@H](CO)c1nnnc(F)c1O, C13H19FN4O3S

Vibrational wavenumbers, cm⁻¹: 21, 25, 44, 58, 74, 86, 87, 124, 138, 160, 177, 184, 213, 219, 231, 241, 255, 272, 276, 305, 314, 325, 342, 362, 390, 410, 472, 489, 519, 564, 592, 607, 636, 643, 662, 683, 697, 730, 736, 746, 762, 785, 796, 849, 861, 880, 891, 898, 912, 925, 941, 956, 973, 979, 987, 1016, 1023, 1042, 1068, 1074, 1088, 1131, 1131, 1164, 1177, 1199, 1226, 1232, 1252, 1265, 1275, 1290, 1305, 1305, 1325, 1339, 1345, 1353, 1362, 1364, 1368, 1406, 1412, 1448, 1456, 1472, 1489, 1490, 1492, 1496, 1503, 1508, 1518, 1522, 1582, 1609, 1626, 1692, 3036, 3046, 3049, 3052, 3057, 3059, 3069, 3100, 3102, 3112, 3113, 3122, 3126, 3140, 3144, 3146, 3150, 3471, 3686
Zero-point energy: 206.9 kcal/mol
Entropy at 298.15 K (vibrations below 60 cm^-1 counted as 60): 630.5 J/(mol K)
Rotational constants (GHz): 0.402, 0.175, 0.153

## CS[C@H]1CCC[C@]1(C)NC(=O)[C@@H](CO)c1nnnc(F)c1O, C13H19FN4O3S

Vibrational wavenumbers, cm⁻¹: 16, 23, 45, 51, 68, 95, 102, 137, 141, 165, 179, 189, 196, 214, 223, 237, 258, 260, 271, 295, 310, 328, 350, 365, 375, 418, 467, 505, 517, 532, 583, 599, 616, 636, 652, 672, 708, 738, 740, 754, 778, 794, 818, 850, 860, 867, 894, 906, 916, 923, 966, 968, 974, 978, 991, 1023, 1025, 1047, 1059, 1080, 1086, 1106, 1130, 1161, 1178, 1216, 1229, 1237, 1250, 1272, 1289, 1303, 1307, 1312, 1332, 1346, 1348, 1354, 1360, 1364, 1367, 1413, 1423, 1445, 1454, 1477, 1489, 1492, 1494, 1495, 1506, 1508, 1515, 1525, 1581, 1625, 1628, 1693, 3040, 3040, 3043, 3052, 3062, 3065, 3074, 3087, 3103, 3112, 3113, 3117, 3128, 3129, 3140, 3145, 3183, 3454, 3687
Zero-point energy: 207.0 kcal/mol
Entropy at 298.15 K (vibrations below 60 cm^-1 counted as 60): 627.9 J/(mol K)
Rotational constants (GHz): 0.401, 0.214, 0.181